**Enthalpies of isomers, calculated (gas phase, 298.15 K, machine-learned potential, ±0.8 kJ/mol)**

C5H6O3S:

isomer	enthalpy above the lowest of these (kJ/mol)
CS(=O)(=O)/C=C/C=C=O	0
CS(=O)(=O)/C=C\C=C=O	3

C8H12N2:

isomer	enthalpy above the lowest of these (kJ/mol)
C#C[C@]1(C)N[C@H]2NCC[C@H]21	0
C#C[C@]1(C)N[C@@H]2NCC[C@@H]21	1
C#C[C@]1(C)N[C@H]2NCC[C@@H]21	125
C#C[C@]1(C)N[C@@H]2NCC[C@H]21	137

C14H13BrN2O:

isomer	enthalpy above the lowest of these (kJ/mol)
OCC/C(=N/c1cncc(Br)c1)c1ccccc1	0
OCC/C(=N\c1cncc(Br)c1)c1ccccc1	9